Calculated tautomers (gas phase, 298.15 K, ±0.3 kcal/mol):

| tautomer A | tautomer B | ΔH (A to B) (kcal/mol) | ΔG (A to B) (kcal/mol) |
| --- | --- | --- | --- |
| O=CCC=CCO | OC=CC=CCO | 4.1 | 4.3 |
| CCC(=O)CSC | CC=C(O)CSC | 8.7 | 9.0 |
| CCC(=O)CSC | CCC(O)=CSC | 6.7 | 7.0 |
| N#CCc1cc[nH]n1 | N#CCc1ccn[nH]1 | 1.8 | 1.8 |
| CN(C)C=CC=CN | CN(C)C=CCC=N | 2.5 | 2.5 |
| NCC#CCC=O | NCC#CC=CO | 1.1 | 1.9 |